**Conformers, calculated (isolated molecules, atoms numbered as in the SMILES, hydrogens last, machine-learned potential, ±0.4 kJ/mol)**

CC(=O)N[C@@H](O)/C=C\C(=O)c1ccc(Cl)cc1

conformer: shape, relative energy (kJ/mol)
1: C1-C2-N4-C5 -172°; C2-N4-C5-O6 -55°; N4-C5-O6-H23 53°; N4-C5-C7-C8 80°; C7-C8-C9-O10 -18°; hydrogen bond O6-H···O3 1.97 Å, 0.00
2: C1-C2-N4-C5 168°; C2-N4-C5-O6 57°; N4-C5-O6-H23 -56°; N4-C5-C7-C8 83°; C7-C8-C9-O10 -33°; hydrogen bond O6-H···O3 1.93 Å, 4.51
3: C1-C2-N4-C5 166°; C2-N4-C5-O6 59°; N4-C5-O6-H23 -56°; N4-C5-C7-C8 83°; C7-C8-C9-O10 -33°; hydrogen bond O6-H···O3 1.96 Å, 4.69
4: C1-C2-N4-C5 -173°; C2-N4-C5-O6 173°; N4-C5-O6-H23 -170°; N4-C5-C7-C8 168°; C7-C8-C9-O10 26°; hydrogen bond O6-H···O10 1.93 Å, 7.09
5: C1-C2-N4-C5 -176°; C2-N4-C5-O6 66°; N4-C5-O6-H23 -65°; N4-C5-C7-C8 45°; C7-C8-C9-O10 -118°, 9.52

C[C@@H](CN)OC(=O)C[C@@H]1CO1

1: C1-C2-C3-N4 60°; C2-C3-N4-H18 70°; C1-C2-O5-C6 158°; C2-O5-C6-O7 -7°; O5-C6-C8-C9 -102°, 0.00
2: C1-C2-C3-N4 -177°; C2-C3-N4-H18 175°; C1-C2-O5-C6 81°; C2-O5-C6-O7 0°; O5-C6-C8-C9 -178°, 0.53
3: C1-C2-C3-N4 -177°; C2-C3-N4-H18 -65°; C1-C2-O5-C6 80°; C2-O5-C6-O7 0°; O5-C6-C8-C9 -157°, 1.55
4: C1-C2-C3-N4 58°; C2-C3-N4-H18 67°; C1-C2-O5-C6 154°; C2-O5-C6-O7 0°; O5-C6-C8-C9 -141°, 2.51
5: C1-C2-C3-N4 59°; C2-C3-N4-H18 -63°; C1-C2-O5-C6 154°; C2-O5-C6-O7 1°; O5-C6-C8-C9 -177°, 3.95

C[C@@H](CN)OC(=O)C[C@H]1CO1

1: C1-C2-C3-N4 64°; C2-C3-N4-H18 -57°; C1-C2-O5-C6 161°; C2-O5-C6-O7 -6°; O5-C6-C8-C9 -98°, 0.00
2: C1-C2-C3-N4 -179°; C2-C3-N4-H18 177°; C1-C2-O5-C6 90°; C2-O5-C6-O7 -7°; O5-C6-C8-C9 -15°, 1.31
3: C1-C2-C3-N4 -180°; C2-C3-N4-H18 -57°; C1-C2-O5-C6 82°; C2-O5-C6-O7 0°; O5-C6-C8-C9 153°, 2.62
4: C1-C2-C3-N4 -177°; C2-C3-N4-H18 175°; C1-C2-O5-C6 81°; C2-O5-C6-O7 -2°; O5-C6-C8-C9 180°, 2.74
5: C1-C2-C3-N4 173°; C2-C3-N4-H18 59°; C1-C2-O5-C6 146°; C2-O5-C6-O7 -8°; O5-C6-C8-C9 -176°, 4.62

C[Si](C)(C)BCO

1: C1-Si2-B5-C6 180°; Si2-B5-C6-O7 1°; B5-C6-O7-H20 -180°, 0.00
2: C1-Si2-B5-C6 121°; Si2-B5-C6-O7 0°; B5-C6-O7-H20 -180°, 3.07
3: C1-Si2-B5-C6 129°; Si2-B5-C6-O7 2°; B5-C6-O7-H20 -17°, 5.24
4: C1-Si2-B5-C6 121°; Si2-B5-C6-O7 179°; B5-C6-O7-H20 -180°, 6.76
5: C1-Si2-B5-C6 -180°; Si2-B5-C6-O7 -180°; B5-C6-O7-H20 180°, 8.96

O=C1C[C@@H](Br)CN1

1: differs in other angles, 0.00
2: differs in other angles, 0.56

C[Si](C)(C)NS(=O)(=O)c1ccccc1

1: C1-Si2-N5-S6 -65°; Si2-N5-S6-O7 137°; N5-S6-C9-C10 88°, 0.00
2: C1-Si2-N5-S6 174°; Si2-N5-S6-O7 142°; N5-S6-C9-C10 94°, 0.09
3: C1-Si2-N5-S6 -60°; Si2-N5-S6-O7 -2°; N5-S6-C9-C10 -83°, 0.11
4: C1-Si2-N5-S6 82°; Si2-N5-S6-O7 -176°; N5-S6-C9-C10 104°, 6.11